# Isomers, computed (gas phase, 298.15 K, ±0.2 kcal/mol)

## C11H10ClN

isomer: ΔH relative to the lowest isomer listed (kcal/mol)
- N#Cc1ccc([C@@H]2CC[C@H]2Cl)cc1: 0.0
- N#Cc1ccc([C@@H]2CC[C@@H]2Cl)cc1: 2.3

## C14H25N3O4S3

- C#CO[C@@]1(CN)CN[C@@H]2CC[C@H](S(N)(=O)=O)[C@H](SC)O[C@]2(C)CS1: 4.6
- C#CO[C@@]1(CN)CN[C@@H]2CC[C@@H](S(N)(=O)=O)[C@H](SC)O[C@]2(C)CS1: 2.9
- C#CO[C@@]1(CN)CN[C@H]2CC[C@@H](S(N)(=O)=O)[C@@H](SC)O[C@@]2(C)CS1: 1.8
- C#CO[C@@]1(CN)CN[C@@H]2CC[C@@H](S(N)(=O)=O)[C@H](SC)O[C@@]2(C)CS1: 0.0

## C5H5NO2

- N#C[C@@H](O)/C=C/C=O: 0.0
- N#C[C@@H](O)/C=C\C=O: 1.2